Isomers of C15H31NO2P2S, computed (isolated molecules, 298.15 K, ±0.013 eV):

isomer: relative enthalpy (eV)
- CN(P(C)C)S(=O)(=O)[C@H]1C[C@H]2CCCCC[C@H]2[C@@H]1P(C)C: 0.000
- CN(P(C)C)S(=O)(=O)[C@H]1C[C@H]2CCCCC[C@@H]2[C@@H]1P(C)C: 0.066
- CN(P(C)C)S(=O)(=O)[C@H]1C[C@H]2CCCCC[C@H]2[C@H]1P(C)C: 0.188